Bird cut from magnesium oxide, Mg18O18, calculated

Root-mean-square spreads of the atoms along three axes (Å): as cut 4.7 × 2.1 × 1.1, relaxed 4.3 × 1.5 × 1.2

Energy released: 24.6 eV, ±2%

As cut (Å):
O -6.27 0.02 -0.01
Mg -4.18 0.02 0.02
O -4.14 0.03 2.09
O -2.10 -8.31 -0.04
Mg -2.11 -8.31 2.06
Mg -2.12 -6.25 0.02
O -2.06 -6.25 2.10
O -2.12 -4.18 0.03
Mg -2.08 -4.17 2.05
Mg -2.07 -2.08 -0.03
O -2.09 -0.00 -0.01
Mg -2.10 0.01 2.08
O -2.10 6.23 2.06
Mg -2.06 8.29 2.07
O -2.08 8.35 4.14
Mg -0.02 -8.31 -0.03
O -0.05 -8.33 2.09
O 0.01 -6.24 0.02
Mg 0.02 -6.25 2.10
Mg 0.00 -4.19 0.00
O 0.01 -4.15 2.10
O 0.00 -2.07 -0.01
Mg 0.04 -2.10 2.08
Mg -0.02 0.01 -0.02
O 0.03 -0.04 2.08
O 0.04 2.08 0.00
Mg 0.05 2.12 2.08
O -0.03 4.14 2.07
Mg 0.02 6.23 2.08
O -0.01 8.33 2.10
Mg 2.07 -2.06 -0.00
O 2.09 0.00 0.02
Mg 2.10 -0.00 2.09
Mg 2.08 2.09 0.02
Mg 4.17 0.00 0.01
O 4.16 -0.00 2.08

Relaxed (Å):
O (-2.24, -0.19, -0.14); Mg (-2.53, 1.65, 0.10); O (-2.64, 1.72, 1.97); O (-2.28, -7.85, -0.10); Mg (-2.17, -7.80, 1.82); Mg (-2.25, -5.92, -0.10); O (-2.30, -5.90, 1.99); O (-2.24, -3.98, -0.15); Mg (-2.19, -4.00, 1.93); Mg (-2.19, -2.06, -0.04); O (-2.21, -2.08, 2.00); Mg (-2.18, -0.13, 2.11); O (-0.96, 4.77, 2.24); Mg (-1.12, 6.63, 2.45); O (-2.09, 8.12, 1.85); Mg (-0.36, -7.83, -0.01); O (-0.25, -7.90, 1.91); O (-0.15, -5.94, -0.18); Mg (-0.20, -5.96, 1.92); Mg (-0.21, -4.04, -0.07); O (-0.12, -4.02, 1.95); O (-0.03, -2.06, -0.20); Mg (-0.17, -2.11, 1.95); Mg (-0.29, 0.13, 0.16); O (-0.15, -0.20, 2.11); O (-0.67, 2.18, -0.01); Mg (-1.05, 2.84, 2.01); O (0.52, 2.58, 3.19); Mg (0.53, 4.41, 3.42); O (0.41, 6.30, 3.64); Mg (1.37, -1.47, -1.39); O (1.45, 0.41, -0.90); Mg (1.28, 0.93, 2.80); Mg (0.91, 2.33, -1.00); Mg (2.97, 0.58, 0.28); O (2.92, 0.47, 2.06)


Boat cut from gold, Au34

Root-mean-square spreads of the atoms along three axes (Å): as cut 4.1 × 3.4 × 1.3, relaxed 2.9 × 2.4 × 1.7

Energy released: 17.1 eV, error not measured


Chair cut from table salt, Na16Cl16, heated, 1.5 ps at each temperature

{"temperature (K)": "300", "bonds left from before heating": "98%", "pieces": "1", "outcome": "bends but holds"}
{"temperature (K)": "700", "bonds left from before heating": "93%", "pieces": "1", "outcome": "bends but holds"}
{"temperature (K)": "1100", "bonds left from before heating": "72%", "pieces": "1", "outcome": "rearranges"}
{"temperature (K)": "1600", "bonds left from before heating": "52%", "pieces": "1", "outcome": "loses its order"}
{"temperature (K)": "2200", "bonds left from before heating": "41%", "pieces": "1", "outcome": "loses its order"}

Relaxed (Å):
Cl -0.14 1.31 -3.97
Na 0.33 -0.36 -2.13
Cl -0.82 1.24 0.03
Cl -3.13 -2.19 1.62
Na -4.75 -1.78 3.67
Cl -3.13 -2.41 5.56
Na -2.49 0.46 1.94
Cl -4.45 0.84 3.73
Na -2.54 0.20 5.75
Cl -1.09 2.15 6.85
Na -0.34 3.01 -2.17
Cl 1.34 4.30 -0.69
Na 0.02 3.51 1.41
Cl -1.69 3.64 3.40
Na -4.38 3.46 3.76
Cl -4.63 4.99 5.73
Na -2.23 4.35 6.10
Na -1.34 -2.68 3.64
Cl -0.63 -0.16 3.79
Na 0.31 2.16 4.63
Cl -1.00 -6.15 0.07
Na 0.59 -5.61 -1.94
Cl 2.83 -5.47 -0.58
Na 1.18 -5.70 1.40
Na -1.47 -3.56 0.09
Cl 0.10 -3.00 -1.99
Na 2.34 -2.91 -0.46
Cl 0.71 -3.09 1.86
Na 1.05 -0.21 1.72
Cl 2.58 -0.29 -0.50
Na 2.85 2.30 0.04
Cl 2.05 2.19 2.58


Dog cut from zinc oxide, Zn11O11

Root-mean-square spreads of the atoms along three axes (Å): as cut 4.2 × 1.6 × 1.2, relaxed 3.3 × 2.2 × 1.5

Energy released: 19.1 eV, ±2%

As cut (Å):
Zn -4.54 -2.25 -2.30
Zn -4.55 -0.04 0.03
O -3.38 -1.17 -1.17
O -3.41 1.15 1.14
Zn -2.28 -0.02 2.25
Zn -2.29 2.27 0.00
O -1.11 -1.15 1.15
O -1.13 1.15 -1.13
Zn -0.01 -0.01 0.01
O 1.13 1.13 1.14
Zn 2.30 -0.01 2.24
Zn 2.28 2.26 0.01
O 3.46 -1.14 1.16
O 3.40 1.13 -1.13
Zn 4.54 0.01 0.01
Zn 4.57 2.25 -2.26
O 5.68 -1.13 3.44
O 5.66 1.12 1.15
O 5.70 1.16 5.73
Zn 6.85 0.01 2.26
Zn 6.82 2.27 4.56
O 8.01 1.17 3.39

Relaxed (Å):
Zn -5.22 2.78 -1.83
Zn -2.58 1.45 -0.60
O -3.66 2.77 -0.95
O -1.45 0.14 -0.22
Zn -1.13 -0.87 1.33
Zn 0.37 -0.16 -0.86
O -1.18 -1.11 3.14
O 0.48 -1.60 0.41
Zn 0.50 -1.56 3.42
O 2.17 -2.09 3.12
Zn 3.86 -1.42 2.79
Zn 2.05 -2.27 1.02
O 3.89 -2.39 0.93
O 1.51 0.86 -1.84
Zn 4.81 -0.88 0.40
Zn 3.12 0.97 -1.18
O 5.10 -0.16 2.27
O 4.69 0.83 -0.34
O 5.71 5.58 4.26
Zn 4.87 1.57 1.58
Zn 5.17 4.40 3.03
O 4.61 3.32 1.80


Elephant cut from different solids and heated, 1.5 ps at each temperature

cut from         atoms     300 K            700 K            1100 K           1600 K                             2200 K
silicon          H92Si116  holds its shape  holds its shape  holds its shape  holds its shape                    holds its shape
diamond          C84H72    holds its shape  holds its shape  holds its shape  holds its shape                    holds its shape
silicon          H64Si81   holds its shape  holds its shape  holds its shape  holds its shape                    loses a piece
germanium        Ge95H80   holds its shape  holds its shape  holds its shape  holds its shape                    breaks up
gallium nitride  Ga29N29   holds its shape  bends but holds  bends but holds  loses a piece                      loses a piece
zinc oxide       Zn27O27   bends but holds  bends but holds  rearranges       rearranges                         loses its order
gallium nitride  Ga26N26   bends but holds  bends but holds  loses a piece    loses a piece                      loses its order and sheds a piece
germanium        Ge85H76   holds its shape  holds its shape  holds its shape  holds its shape                    loses a piece
germanium        Ge72H56   holds its shape  holds its shape  holds its shape  holds its shape                    loses a piece
germanium        Ge73H56   holds its shape  holds its shape  holds its shape  holds its shape                    breaks up
zinc oxide       Zn29O29   bends but holds  bends but holds  holds its shape  rearranges                         rearranges
germanium        Ge79H64   holds its shape  holds its shape  holds its shape  holds its shape                    loses a piece
silicon          H70Si84   holds its shape  holds its shape  holds its shape  holds its shape                    holds its shape
silicon          H68Si89   holds its shape  holds its shape  holds its shape  holds its shape                    holds its shape
silicon          H70Si82   holds its shape  holds its shape  holds its shape  holds its shape                    holds its shape
diamond          C80H72    holds its shape  holds its shape  holds its shape  holds its shape                    holds its shape
diamond          C103H84   holds its shape  holds its shape  holds its shape  holds its shape                    holds its shape
silicon          H72Si94   holds its shape  holds its shape  holds its shape  holds its shape                    holds its shape
gallium nitride  Ga27N27   holds its shape  holds its shape  bends but holds  loses a piece                      loses a piece
silicon          H60Si67   holds its shape  holds its shape  holds its shape  holds its shape                    holds its shape
gallium nitride  Ga30N30   bends but holds  bends but holds  bends but holds  loses a piece                      loses a piece
germanium        Ge85H70   holds its shape  holds its shape  holds its shape  holds its shape                    loses a piece
zinc sulfide     Zn26S26   bends but holds  bends but holds  bends but holds  rearranges                         rearranges
germanium        Ge103H86  holds its shape  holds its shape  loses a piece    holds its shape                    breaks up
germanium        Ge93H74   holds its shape  holds its shape  holds its shape  holds its shape                    holds its shape
copper chloride  Cu28Cl28  bends but holds  bends but holds  rearranges       loses its order                    loses its order
zinc sulfide     Zn23S23   holds its shape  holds its shape  holds its shape  bends but holds                    rearranges
germanium        Ge91H76   holds its shape  holds its shape  holds its shape  holds its shape                    holds its shape
gallium nitride  Ga29N29   loses a piece    loses a piece    loses a piece    loses its order and sheds a piece  falls to pieces
zinc oxide       Zn29O29   holds its shape  holds its shape  rearranges       rearranges                         loses its order


Octopus cut from silver chloride, Ag17Cl17, heated, 1.5 ps at each temperature

temperature (K): 300, 700, 1100, 1600, 2200
bonds left from before heating: 91%, 91%, 72%, 63%, 32%
pieces: 1, 1, 1, 1, 1
outcome: bends but holds, bends but holds, rearranges, loses its order and draws into a ball, loses its order and draws into a ball

Relaxed (Å):
Cl (-5.55, -0.65, -2.91); Ag (-5.54, -1.84, -0.84); Cl (-2.94, 2.37, -2.53); Ag (-4.77, 1.13, -1.19); Cl (-5.47, -2.57, 1.44); Ag (-4.95, -0.23, 1.49); Cl (-4.89, 2.12, 1.13); Cl (-2.28, -5.19, 1.99); Ag (-2.48, -3.10, 0.83); Ag (-3.05, -0.36, -3.19); Cl (-2.68, -1.03, -0.46); Ag (-2.81, 3.27, 0.10); Cl (-2.09, 5.64, -0.04); Ag (-0.08, -5.51, 1.22); Ag (0.52, -2.26, -3.30); Cl (-0.13, -3.58, -1.16); Cl (-0.78, -0.39, -4.16); Ag (-0.12, -0.91, -0.44); Cl (0.37, -1.83, 2.17); Ag (-0.46, 1.53, -2.40); Cl (-0.56, 1.80, 0.41); Ag (-0.47, 4.64, -1.39); Cl (2.54, -3.85, -3.75); Ag (2.12, -5.08, -1.68); Cl (2.20, -5.93, 0.60); Ag (1.92, -3.27, 0.81); Ag (3.24, -2.38, -1.89); Cl (2.05, -0.10, -1.57); Ag (1.10, 0.49, 1.92); Cl (1.24, 3.55, -2.65); Ag (3.72, -0.21, 0.81); Cl (4.36, -2.48, 0.35); Ag (1.95, 2.60, -0.49); Cl (3.13, 1.98, 1.62)